Bonds broken and formed, calculated (gas phase, 298.15 K, bond dissociation enthalpies in kJ/mol, from a machine-learned potential, ±3 kJ/mol)

CC(=O)Oc1cccc2ccc(Cl)cc12 + Cl -> CCl + O=COc1cccc2ccc(Cl)cc12
Broken: C-C in CC(=O)Oc1cccc2ccc(Cl)cc12 391.0, Cl-H in Cl 431.1
Formed: C-Cl in CCl 349.7, C-H in O=COc1cccc2ccc(Cl)cc12 408.8
ΔH = 822.1 - 758.5 = 63.6 kJ/mol